# Conformers (computed, gas phase, atoms numbered as in the SMILES, hydrogens last, from a machine-learned potential, ±0.1 kcal/mol)

## C=C/C=C(\C#CC)C(=O)COC

conformer,shape,relative energy (kcal/mol)
1,C1-C2-C3-C4 -180°; C3-C4-C8-O9 -1°; C4-C8-C10-O11 -177°; C8-C10-O11-C12 -76°,0.00
2,C1-C2-C3-C4 180°; C3-C4-C8-O9 -1°; C4-C8-C10-O11 180°; C8-C10-O11-C12 180°,1.33
3,C1-C2-C3-C4 -179°; C3-C4-C8-O9 172°; C4-C8-C10-O11 -52°; C8-C10-O11-C12 -64°,1.52
4,C1-C2-C3-C4 180°; C3-C4-C8-O9 -172°; C4-C8-C10-O11 50°; C8-C10-O11-C12 65°,1.54
5,C1-C2-C3-C4 -180°; C3-C4-C8-O9 -178°; C4-C8-C10-O11 -178°; C8-C10-O11-C12 -75°,2.37

## C=C/C=C(\C#CC)C(=O)Cl

conformer,shape,relative energy (kcal/mol)
1,C1-C2-C3-C4 -180°; C3-C4-C8-O9 0°,0.00
2,C1-C2-C3-C4 -180°; C3-C4-C8-O9 180°,0.01
3,C1-C2-C3-C4 7°; C3-C4-C8-O9 4°,3.62
4,C1-C2-C3-C4 6°; C3-C4-C8-O9 -179°,3.78

## C=C/C=C(/C#CC)C(=O)P(C)C

conformer,shape,relative energy (kcal/mol)
1,C1-C2-C3-C4 -180°; C3-C4-C8-O9 30°; C4-C8-P10-C11 161°,0.00
2,C1-C2-C3-C4 -180°; C3-C4-C8-O9 106°; C4-C8-P10-C11 -49°,2.70
3,C1-C2-C3-C4 -180°; C3-C4-C8-O9 102°; C4-C8-P10-C11 -153°,2.71
4,C1-C2-C3-C4 -39°; C3-C4-C8-O9 105°; C4-C8-P10-C11 -58°,5.78

## C=C/C=C(\C#CC)C(=O)[S@@](C)=O

conformer,shape,relative energy (kcal/mol)
1,C1-C2-C3-C4 -180°; C3-C4-C8-O9 -178°; C4-C8-S10-C11 -119°,0.00
2,C1-C2-C3-C4 180°; C3-C4-C8-O9 179°; C4-C8-S10-C11 -119°,0.01
3,C1-C2-C3-C4 -180°; C3-C4-C8-O9 176°; C4-C8-S10-C11 -117°,0.02
4,C1-C2-C3-C4 180°; C3-C4-C8-O9 -15°; C4-C8-S10-C11 -165°,1.61
5,C1-C2-C3-C4 -179°; C3-C4-C8-O9 26°; C4-C8-S10-C11 -97°,2.53

## C=C/C=C(/C#CC)C(=O)c1ccc(C#N)cc1

conformer,shape,relative energy (kcal/mol)
1,C1-C2-C3-C4 179°; C3-C4-C8-O9 42°; C4-C8-C10-C11 -159°,0.00
2,C1-C2-C3-C4 -179°; C3-C4-C8-O9 -42°; C4-C8-C10-C11 158°,0.01

## C=C/C=C(\C#CC)C(=O)c1ccc(C#N)cc1

conformer,shape,relative energy (kcal/mol)
1,C1-C2-C3-C4 180°; C3-C4-C8-O9 -24°; C4-C8-C10-C11 151°,0.00
2,C1-C2-C3-C4 -180°; C3-C4-C8-O9 -25°; C4-C8-C10-C11 -31°,0.01
3,C1-C2-C3-C4 -179°; C3-C4-C8-O9 25°; C4-C8-C10-C11 -151°,0.06
4,C1-C2-C3-C4 179°; C3-C4-C8-O9 151°; C4-C8-C10-C11 147°,1.17
5,C1-C2-C3-C4 10°; C3-C4-C8-O9 30°; C4-C8-C10-C11 -152°,3.59